## Reaction thermochemistry, computed (isolated molecules, 298.15 K, from a machine-learned potential, ±0.6 kcal/mol)

reaction: reaction enthalpy (kcal/mol)
COC1CCC(C)C1 + chlorine, ClCl → COC1(Cl)CCC(C)C1 + hydrogen chloride, Cl: -35.3